## Calculated conformers of O=C(Cc1ccccc1)NCCc1ccccc1 (gas phase, atoms numbered as in the SMILES, hydrogens last, ±0.4 kJ/mol)

| conformer | shape | ΔE (kJ/mol) |
| --- | --- | --- |
| 1 | O1-C2-C3-C4 95°; C2-C3-C4-C5 116°; O1-C2-N10-C11 -11°; C2-N10-C11-C12 -82°; N10-C11-C12-C13 -62° | 0.0 |
| 2 | O1-C2-C3-C4 168°; C2-C3-C4-C5 94°; O1-C2-N10-C11 -6°; C2-N10-C11-C12 -78°; N10-C11-C12-C13 -57° | 2.2 |
| 3 | O1-C2-C3-C4 -158°; C2-C3-C4-C5 -107°; O1-C2-N10-C11 12°; C2-N10-C11-C12 115°; N10-C11-C12-C13 -51° | 3.1 |
| 4 | O1-C2-C3-C4 -162°; C2-C3-C4-C5 70°; O1-C2-N10-C11 13°; C2-N10-C11-C12 115°; N10-C11-C12-C13 -50° | 3.2 |